Bond lengths and angles of O=C(/C=C\CC1CC1)C[N+](=O)[O-], computed (isolated molecules, atoms numbered as in the SMILES, hydrogens last)

bond: length (Å)
O1=C2: 1.213
C2-C3: 1.472
C3=C4: 1.342
C4-C5: 1.494
C5-C6: 1.514
C6-C7: 1.501
C7-C8: 1.506
C2-C9: 1.532
C9-N10: 1.486
N10=O11: 1.221
N10-O12: 1.223
C8-C6: 1.500

angle: value (degrees)
O1-C2-C3: 125.7
O1-C2-C9: 116.9
C3-C2-C9: 117.3
C2-C3-C4: 125.2
C3-C4-C5: 128.4
C4-C5-C6: 110.4
C5-C6-C7: 118.8
C5-C6-C8: 119.1
C7-C6-C8: 60.2
C6-C7-C8: 59.9
C7-C8-C6: 59.9
C2-C9-N10: 112.1
C9-N10-O11: 116.5
C9-N10-O12: 117.9